Bonds broken and formed, calculated (gas phase, 298.15 K, bond dissociation enthalpies in kcal/mol, machine-learned potential, ±0.6 kcal/mol)

C=CC(=O)OCc1ccc(C)cc1 + Cl → C=CC(=O)OCc1ccc(C)c(Cl)c1 + [H][H]: ΔH 13.8 kcal/mol
  broken: C-H in C=CC(=O)OCc1ccc(C)cc1 112.5, Cl-H in Cl 103.0
  formed: C-Cl in C=CC(=O)OCc1ccc(C)c(Cl)c1 97.6, H-H in [H][H] 104.1

C=Cc1cnc(C(C)=O)cn1 + C → CC(C)=O + C=Cc1cnccn1: ΔH 6.5 kcal/mol
  broken: C-C in C=Cc1cnc(C(C)=O)cn1 93.9, C-H in C 104.7
  formed: C-C in CC(C)=O 84.2, C-H in C=Cc1cnccn1 107.9